Binding of pairs of molecules, calculated (gas phase, best geometry found, against the relaxed molecules far apart, ±0.004 eV):

pair: energy gained on contact (eV), closest contact
- CC#C/C=C/Cl with Clc1ccccc1: 0.194, H···C 2.82 Å
- C/C=C/[SiH3] with COC: 0.165, H···O 2.57 Å
- C[P@@H]OC(C)=O with CS: 0.190, O···H 2.51 Å

23
CC#C/C=C/Cl and Clc1ccccc1, energy gained on contact 0.194 eV
C -3.571 1.503 0.049
C -2.366 1.013 -0.609
C -1.363 0.604 -1.145
C -0.170 0.074 -1.710
C 0.499 0.696 -2.684
Cl 1.964 0.059 -3.328
H -4.462 1.179 -0.487
H -3.624 1.121 1.067
H -3.573 2.590 0.090
H 0.208 -0.858 -1.309
H 0.189 1.629 -3.125
Cl -1.107 0.040 2.696
C 0.290 -0.437 1.789
C 1.199 0.530 1.381
C 2.320 0.140 0.658
C 2.528 -1.200 0.349
C 1.606 -2.155 0.764
C 0.478 -1.779 1.486
H 1.022 1.568 1.621
H 3.026 0.889 0.328
H 3.396 -1.496 -0.220
H 1.759 -3.198 0.525
H -0.247 -2.510 1.813

21
C/C=C/[SiH3] and COC, energy gained on contact 0.165 eV
C -2.899 2.168 -0.549
C -1.419 2.215 -0.334
C -0.627 1.140 -0.220
Si 1.201 1.272 0.028
H -3.256 1.141 -0.591
H -3.425 2.688 0.253
H -3.169 2.668 -1.481
H -0.978 3.206 -0.273
H -1.081 0.156 -0.290
H 1.543 2.713 0.060
H 1.648 0.672 1.302
H 1.966 0.647 -1.071
C 0.596 -2.170 1.358
O 0.648 -1.725 0.022
C 1.681 -2.366 -0.690
H -0.209 -1.632 1.850
H 0.396 -3.245 1.405
H 1.536 -1.962 1.877
H 1.675 -1.969 -1.701
H 1.519 -3.448 -0.723
H 2.654 -2.169 -0.232

19
C[P@@H]OC(C)=O and CS, energy gained on contact 0.190 eV
C -0.136 -0.476 2.908
P 0.869 0.223 1.549
O -0.286 1.182 0.758
C -1.099 0.519 -0.083
C -1.928 1.446 -0.914
O -1.134 -0.688 -0.125
H -0.707 -1.321 2.531
H 0.547 -0.832 3.681
H -0.808 0.263 3.339
H 1.351 1.334 2.274
H -1.265 2.046 -1.534
H -2.487 2.119 -0.268
H -2.602 0.870 -1.537
C 1.521 -1.552 -1.875
S 1.101 0.062 -2.577
H 1.872 -2.231 -2.645
H 0.601 -1.930 -1.441
H 2.258 -1.446 -1.084
H 2.334 0.412 -2.955